Molecules in contact (computed, isolated molecules, best geometry found, against the relaxed molecules far apart, from a machine-learned potential, ±0.1 kcal/mol)

| pair | interaction energy (kcal/mol) | closest contact |
| --- | --- | --- |
| C=CC=O (acrolein) with O=CC=O (glyoxal) | -5.9 | H···O 2.36 Å |